Calculated electron affinities of radicals (gas phase, 298.15 K, machine-learned potential, ±3 kJ/mol)

radical: anion | electron affinity (kJ/mol)
[CH2]C(=O)NCP(C)N(O)c1ccnnc1C: [CH2-]C(=O)NCP(C)N(O)c1ccnnc1C | 252
CC(=O)[N]CP(C)N(O)c1ccnnc1C: CC(=O)[N-]CP(C)N(O)c1ccnnc1C | 355
CC(=O)NCP(C)N([O])c1ccnnc1C: CC(=O)NCP(C)N([O-])c1ccnnc1C | 251
[CH2]C(=O)NCP(C)c1cc(CCl)c2c(P(C)C)ccc(Cl)c2c1C: [CH2-]C(=O)NCP(C)c1cc(CCl)c2c(P(C)C)ccc(Cl)c2c1C | 171
CC(=O)[N]CP(C)c1cc(CCl)c2c(P(C)C)ccc(Cl)c2c1C: CC(=O)[N-]CP(C)c1cc(CCl)c2c(P(C)C)ccc(Cl)c2c1C | 291
[CH2]C(=O)NCSC1CCC1: [CH2-]C(=O)NCSC1CCC1 | 181
CC(=O)[N]CSC1CCC1: CC(=O)[N-]CSC1CCC1 | 285